**Conformers of Nc1cccc2cnc(S(=O)(=O)[C@@H]3OCO[C@H]4CCCC[C@@H]43)nc12 (computed, gas phase, atoms numbered as in the SMILES, hydrogens last, ±0.1 kcal/mol)**

conformer,shape,ΔE (kcal/mol)
1,H25-N1-C2-C3 -166°; N8-C9-S10-O11 56°; C9-S10-C13-O14 -44°; S10 on C13 axial; C18 on C17 equatorial; C21 on C22 equatorial; O16 on C17 equatorial; C13 on C22 equatorial,0.00
2,H25-N1-C2-C3 -166°; N8-C9-S10-O11 54°; C9-S10-C13-O14 -42°; S10 on C13 axial; C18 on C17 equatorial; C21 on C22 equatorial; O16 on C17 equatorial; C13 on C22 equatorial,0.02
3,H25-N1-C2-C3 25°; N8-C9-S10-O11 57°; C9-S10-C13-O14 -43°; S10 on C13 axial; C18 on C17 equatorial; C21 on C22 equatorial; O16 on C17 equatorial; C13 on C22 equatorial,0.16
4,H25-N1-C2-C3 165°; N8-C9-S10-O11 -151°; C9-S10-C13-O14 -38°; S10 on C13 axial; C18 on C17 equatorial; C21 on C22 equatorial; O16 on C17 equatorial; C13 on C22 equatorial,0.97
5,H25-N1-C2-C3 23°; N8-C9-S10-O11 35°; C9-S10-C13-O14 91°; S10 on C13 axial; C18 on C17 equatorial; C21 on C22 equatorial; O16 on C17 equatorial; C13 on C22 equatorial,4.93